**Reaction energies (calculated, gas phase, 298.15 K, ±1.8 to 4 kJ/mol)**

reaction	reaction enthalpy (kJ/mol)	Gibbs energy of reaction (kJ/mol)
CSc1ccc2c(NC(C)=O)c[nH]c2c1 + ClCl = CSc1ccc2c(NC(=O)CCl)c[nH]c2c1 + Cl	-113.6	-108.4
CSc1ccc2c(NC(C)=O)c[nH]c2c1 + O = CC(=O)O + CSc1ccc2c(N)c[nH]c2c1	22.9	14.8
CSc1ccc2c(NC(C)=O)c[nH]c2c1 + O[N+](=O)[O-] = CSc1cc([N+](=O)[O-])c2c(NC(C)=O)c[nH]c2c1 + O	-130.9	-122.0
CSc1ccc2c(NC(C)=O)c[nH]c2c1 + ClCl = CSc1cc(Cl)c2c(NC(C)=O)c[nH]c2c1 + Cl	-130.5	-125.7
CSc1ccc2c(NC(C)=O)c[nH]c2c1 + OO = CC(=O)Nc1c[nH]c2cc(S(C)=O)ccc12 + O	-219.2	-211.8
CSc1ccc2c(NC(C)=O)c[nH]c2c1 + C = CC + CSc1ccc2c(NC=O)c[nH]c2c1	36.7	36.0
CSc1ccc2c(NC(C)=O)c[nH]c2c1 + ClCl = CC(=O)Nc1c[nH]c2cc(SCCl)ccc12 + Cl	-114.8	-110.4
CSc1ccc2c(NC(C)=O)c[nH]c2c1 + O[N+](=O)[O-] = CSc1ccc2c(NC(C)=O)c[nH]c2c1[N+](=O)[O-] + O	-114.8	-106.1
C=CCOC=COC(F)(F)F + C = C=CC + COC=COC(F)(F)F	17.5	7.6
C=CCOC=COC(F)(F)F + O = OCCCOC=COC(F)(F)F	-41.8	5.4
C=CCOC=COC(F)(F)F + Cl = C=CCOCC(Cl)OC(F)(F)F	-59.1	-14.4
C=CCOC=COC(F)(F)F + [H][H] = C=CCOCCOC(F)(F)F	-122.3	-86.1
C=CCOC=COC(F)(F)F + Br = FC(F)(F)OC=COCCCBr	-79.8	-33.5
C=CCOC=COC(F)(F)F + C=CC=C = FC(F)(F)OC=COCC1CC=CCC1	-174.5	-111.5
C=CCOC=COC(F)(F)F + C=CC=C = C=CCOC1CC=CCC1OC(F)(F)F	-184.0	-121.3
C=CCOC=COC(F)(F)F + BrBr = FC(F)(F)OC=COCC(Br)CBr	-123.3	-73.5
C#Cc1ccc2cc(S(C)(=O)=O)oc2c1 + ClCl = C#Cc1ccc2cc(S(C)(=O)=O)oc2c1Cl + Cl	-109.6	-106.9
C#Cc1ccc2cc(S(C)(=O)=O)oc2c1 + ClCl = C#Cc1ccc2cc(S(=O)(=O)CCl)oc2c1 + Cl	-94.8	-91.3
C#Cc1ccc2cc(S(C)(=O)=O)oc2c1 + [H][H] = C=Cc1ccc2cc(S(C)(=O)=O)oc2c1	-173.0	-136.3
C#Cc1ccc2cc(S(C)(=O)=O)oc2c1 + ClCl = C#Cc1ccc2c(Cl)c(S(C)(=O)=O)oc2c1 + Cl	-98.7	-96.3
C#Cc1ccc2cc(S(C)(=O)=O)oc2c1 + C = C#C + Cc1ccc2cc(S(C)(=O)=O)oc2c1	30.9	27.9
C#Cc1ccc2cc(S(C)(=O)=O)oc2c1 + O[N+](=O)[O-] = C#Cc1ccc2c([N+](=O)[O-])c(S(C)(=O)=O)oc2c1 + O	-84.7	-77.0
C#Cc1ccc2cc(S(C)(=O)=O)oc2c1 + O[N+](=O)[O-] = C#Cc1ccc2cc(S(C)(=O)=O)oc2c1[N+](=O)[O-] + O	-85.8	-80.0
CC(=O)C1CN1C(=O)O + CO = COC(C)(O)C1CN1C(=O)O	-47.1	10.0
CC(=O)C1CN1C(=O)O + [H][H] = CC(O)C1CN1C(=O)O	-71.6	-32.4
CC(=O)C1CN1C(=O)O + CN = CNC(=O)N1CC1C(C)=O + O	-31.9	-29.9
CC(=O)C1CN1C(=O)O + C#N = CC(O)(C#N)C1CN1C(=O)O	-51.3	-1.7
CC(=O)C1CN1C(=O)O + C = CC1CN1C(=O)O + CC=O	30.2	22.2
CC(=O)C1CN1C(=O)O + NO = CC(=NO)C1CN1C(=O)O + O	-43.6	-38.8
CC(=O)C1CN1C(=O)O + O = CC(O)(O)C1CN1C(=O)O	-32.5	18.6
CC(=O)C1CN1C(=O)O + C = CC + O=CC1CN1C(=O)O	44.5	41.5
Nc1ccc(C(F)(F)F)o1 + C = Cc1ccc(N)o1 + FC(F)F	9.7	2.3
Nc1ccc(C(F)(F)F)o1 + ClCl = Nc1oc(C(F)(F)F)cc1Cl + Cl	-109.4	-107.1
Nc1ccc(C(F)(F)F)o1 + O[N+](=O)[O-] = Nc1oc(C(F)(F)F)cc1[N+](=O)[O-] + O	-135.5	-127.8
Nc1ccc(C(F)(F)F)o1 + ClCl = Nc1cc(Cl)c(C(F)(F)F)o1 + Cl	-98.2	-95.6
Nc1ccc(C(F)(F)F)o1 + O[N+](=O)[O-] = Nc1cc([N+](=O)[O-])c(C(F)(F)F)o1 + O	-90.7	-83.4
C1=CC1C1CO1 + O = OC1CC1C1CO1	-140.6	-89.6
C1=CC1C1CO1 + ClCl = ClC1(C2C=C2)CO1 + Cl	-133.1	-130.8
C1=CC1C1CO1 + Br = BrC1CC1C1CO1	-168.0	-121.1
C1=CC1C1CO1 + O = OCC(O)C1C=C1	-92.4	-48.0
C1=CC1C1CO1 + ClCl = ClC1OC1C1C=C1 + Cl	-130.6	-129.1
C1=CC1C1CO1 + [H][H] = C1CC1C1CO1	-227.4	-187.9
C1=CC1C1CO1 + BrBr = BrC1C(Br)C1C1CO1	-200.1	-151.9
C1=CC1C1CO1 + Cl = ClC1CC1C1CO1	-160.9	-114.0